Bond dissociation enthalpies of O=C(CCc1ccccc1)C[N+](=O)[O-] (computed, gas phase, 298.15 K, ±2 kJ/mol):

bond: radicals formed; bond dissociation enthalpy (kJ/mol)
C-C: O=[C]C[N+](=O)[O-] + [CH2]Cc1ccccc1; 365
C-C: [CH2]C(=O)C[N+](=O)[O-] + [CH2]c1ccccc1; 302
C-C: [CH2]CC(=O)C[N+](=O)[O-] + [c]1ccccc1; 432
C-C: O=[C]CCc1ccccc1 + [CH2][N+](=O)[O-]; 338
C-H: O=C([CH]Cc1ccccc1)C[N+](=O)[O-] + [H]; 382
C-H: O=C(C[CH]c1ccccc1)C[N+](=O)[O-] + [H]; 370
C-H: O=C(CCc1[c]cccc1)C[N+](=O)[O-] + [H]; 471
C-H: O=C(CCc1c[c]ccc1)C[N+](=O)[O-] + [H]; 471
C-H: O=C(CCc1cc[c]cc1)C[N+](=O)[O-] + [H]; 473
C-H: O=C([CH][N+](=O)[O-])CCc1ccccc1 + [H]; 404
C-N: [CH2]C(=O)CCc1ccccc1 + O=[N+][O-]; 218